## Enthalpies of isomers, calculated (isolated molecules, 298.15 K, machine-learned potential, ±0.2 kcal/mol)

### C10H14F2N2O

isomer: relative enthalpy (kcal/mol)
- C=CC[C@]1(C#N)CC[C@H](O)N[C@@H]1C(F)F: 3.1
- C=CC[C@]1(C#N)CC[C@@H](O)N[C@@H]1C(F)F: 1.3
- C=CC[C@]1(C#N)CC[C@H](O)N[C@H]1C(F)F: 0.5
- C=CC[C@]1(C#N)CC[C@@H](O)N[C@H]1C(F)F: 0.0

### C8H14NP

- CP(C)/C=C/C=C\C=C/N: 1.8
- CP(C)/C=C/C=C\C=C\N: 1.2
- CP(C)/C=C/C=C/C=C\N: 0.4
- CP(C)/C=C/C=C/C=C/N: 0.0

### C13H18ClN5O2S2

- CO[C@H](C)N1CS[C@@H](Oc2cc(N)c3nsnc3n2)C[C@]1(C)Cl: 3.2
- CO[C@H](C)N1CS[C@H](Oc2cc(N)c3nsnc3n2)C[C@]1(C)Cl: 2.1
- CO[C@H](C)N1CS[C@H](Oc2cc(N)c3nsnc3n2)C[C@@]1(C)Cl: 0.0